# Isomers (computed, isolated molecules, 298.15 K, machine-learned potential, ±0.7 kcal/mol)

## C8H10N6O2S2

isomer: enthalpy above the lowest of these (kcal/mol)
- CC(C)c1ccnnc1S(=O)(=O)Nc1nnsn1: 29.4
- Nc1c[nH]c([C@H](Sc2cccnn2)S(N)(=O)=O)n1: 0.0

## C12H16ClF

- CC(C)(C)C[C@H](Cl)c1ccc(F)cc1: 2.1
- CC(C)[C@H](Cl)CCc1ccc(F)cc1: 0.5
- CC(C)(C)[C@H](Cl)Cc1ccc(F)cc1: 0.5
- CC(C)(C)[C@H](F)Cc1ccc(Cl)cc1: 0.0